## Geometry and vibrations, calculated (isolated molecules, Å, at the energy minimum)

### COC(=O)[P@@H]CCc1ccccc1, C10H13O2P

Harmonic vibrations (cm^-1): 15, 33, 48, 77, 107, 148, 164, 184, 220, 276, 351, 356, 380, 411, 448, 493, 561, 616, 629, 663, 693, 713, 764, 797, 819, 859, 860, 918, 950, 965, 987, 1002, 1005, 1016, 1021, 1050, 1096, 1157, 1174, 1181, 1198, 1200, 1221, 1228, 1239, 1308, 1337, 1359, 1372, 1447, 1471, 1487, 1496, 1502, 1507, 1533, 1632, 1654, 1744, 2440, 3037, 3044, 3065, 3092, 3105, 3147, 3164, 3168, 3182, 3185, 3195, 3207
Zero-point energy: 551.3 kJ/mol
Entropy at 298.15 K (vibrations below 60 cm^-1 counted as 60): 484.2 J/(mol K)
Rotational constants (GHz): 1.201, 0.424, 0.362

26
COC(=O)[P@@H]CCc1ccccc1 C10H13O2P
C 1.3027 -3.3610 -1.9478
O 1.2458 -2.6762 -0.6877
C 1.9093 -1.5084 -0.6571
O 2.4884 -1.0436 -1.6079
P 1.9243 -0.7746 1.0399
C 1.9081 1.0052 0.5672
C 0.7979 1.4892 -0.3740
C -0.5815 1.3141 0.1977
C -1.0328 2.1505 1.2202
C -2.2906 1.9746 1.7835
C -3.1214 0.9545 1.3294
C -2.6855 0.1174 0.3095
C -1.4241 0.2981 -0.2503
H 0.8628 -2.7479 -2.7300
H 2.3341 -3.5849 -2.2068
H 0.7338 -4.2724 -1.8076
H 0.5514 -0.9741 1.2850
H 2.8840 1.1997 0.1194
H 1.8767 1.5603 1.5076
H 0.8800 0.9622 -1.3239
H 0.9703 2.5480 -0.5808
H -0.3938 2.9503 1.5744
H -2.6250 2.6349 2.5714
H -4.1012 0.8177 1.7646
H -3.3245 -0.6763 -0.0511
H -1.0893 -0.3572 -1.0449

### COC(=O)[P@@H]Cc1ccc([N+](=O)[O-])cc1, C9H10NO4P

Harmonic vibrations (cm^-1): 21, 32, 55, 68, 87, 117, 142, 156, 189, 226, 257, 312, 349, 357, 388, 419, 444, 503, 529, 610, 620, 640, 696, 704, 748, 783, 820, 823, 848, 852, 872, 882, 945, 986, 998, 999, 1035, 1118, 1134, 1170, 1180, 1200, 1206, 1224, 1235, 1264, 1335, 1346, 1386, 1448, 1460, 1472, 1497, 1506, 1534, 1583, 1648, 1653, 1746, 2433, 3058, 3069, 3114, 3154, 3180, 3188, 3206, 3234, 3234
Zero-point energy: 482.8 kJ/mol
Entropy at 298.15 K (vibrations below 60 cm^-1 counted as 60): 513.6 J/(mol K)
Rotational constants (GHz): 0.952, 0.277, 0.245

25
COC(=O)[P@@H]Cc1ccc([N+](=O)[O-])cc1 C9H10NO4P
C 0.5667 2.8197 2.7010
O 1.4733 1.9252 2.0341
C 1.1689 0.6280 2.1565
O 0.2104 0.2101 2.7580
P 2.4665 -0.4556 1.4047
C 1.3405 -1.7750 0.7498
C 0.3449 -1.3136 -0.2701
C 0.7269 -1.1653 -1.6064
C -0.1714 -0.7150 -2.5613
C -1.4642 -0.4132 -2.1601
N -2.4231 0.0640 -3.1621
O -2.0360 0.1572 -4.3181
O -3.5512 0.3409 -2.7814
C -1.8800 -0.5531 -0.8462
C -0.9667 -1.0060 0.0967
H 0.9498 3.8139 2.5061
H -0.4355 2.7055 2.2980
H 0.5531 2.6115 3.7674
H 2.6156 0.3004 0.2244
H 1.9878 -2.5489 0.3361
H 0.8430 -2.1950 1.6239
H 1.7388 -1.4077 -1.9039
H 0.1084 -0.5999 -3.5963
H -2.8970 -0.3137 -0.5791
H -1.2694 -1.1141 1.1283

### COCC[P@@H]C, C4H11OP

Harmonic vibrations (cm^-1): 71, 93, 107, 177, 215, 230, 295, 322, 493, 659, 708, 735, 761, 871, 898, 980, 1016, 1038, 1079, 1168, 1183, 1198, 1242, 1267, 1314, 1327, 1420, 1451, 1471, 1481, 1484, 1500, 1512, 1528, 2391, 2976, 2996, 3011, 3041, 3045, 3052, 3098, 3127, 3140, 3149
Zero-point energy: 384.7 kJ/mol
Entropy at 298.15 K (vibrations below 60 cm^-1 counted as 60): 379.1 J/(mol K)
Rotational constants (GHz): 4.768, 1.606, 1.350

17
COCC[P@@H]C C4H11OP
C -1.6044 1.8635 -0.5799
O -0.8555 0.7819 -0.0771
C -0.7126 -0.2417 -1.0401
C 0.1448 -1.3385 -0.4493
P 1.8342 -0.7239 -0.0022
C 1.5907 -0.2009 1.7450
H -1.1174 2.3063 -1.4539
H -2.6128 1.5468 -0.8636
H -1.6725 2.6081 0.2078
H -0.2400 0.1648 -1.9430
H -1.7007 -0.6271 -1.3207
H 0.2720 -2.1227 -1.1977
H -0.3555 -1.7779 0.4151
H 2.3824 -1.9971 0.2769
H 1.0256 -0.9305 2.3227
H 2.5659 -0.0563 2.2079
H 1.0557 0.7453 1.7521

### COCC[P@@H]C(=O)OC, C5H11O3P

Harmonic vibrations (cm^-1): 33, 52, 66, 108, 124, 147, 168, 218, 255, 256, 311, 363, 453, 522, 610, 704, 710, 818, 850, 887, 993, 1003, 1030, 1068, 1170, 1181, 1183, 1195, 1203, 1227, 1241, 1264, 1319, 1418, 1456, 1471, 1481, 1496, 1501, 1507, 1512, 1529, 1747, 2455, 2980, 2999, 3017, 3056, 3067, 3070, 3127, 3145, 3150, 3183
Zero-point energy: 425.3 kJ/mol
Entropy at 298.15 K (vibrations below 60 cm^-1 counted as 60): 448.7 J/(mol K)
Rotational constants (GHz): 4.545, 0.522, 0.487

20
COCC[P@@H]C(=O)OC C5H11O3P
C 3.2457 -2.0969 -0.2587
O 2.2068 -1.1815 0.0020
C 1.0411 -1.8289 0.4656
C -0.0112 -0.7710 0.7044
P -0.3380 0.1748 -0.8448
C -1.7411 1.1950 -0.2007
O -2.5471 0.8228 0.6156
O -1.8092 2.3827 -0.8254
C -2.9334 3.1906 -0.4495
H 4.0986 -1.5268 -0.6140
H 3.5270 -2.6400 0.6484
H 2.9504 -2.8206 -1.0240
H 1.2572 -2.3743 1.3917
H 0.6962 -2.5543 -0.2818
H -0.9565 -1.2357 0.9853
H 0.2909 -0.1093 1.5139
H 0.6281 1.1899 -0.7307
H -2.8625 4.0843 -1.0576
H -3.8614 2.6608 -0.6467
H -2.8816 3.4384 0.6071

### COCC[P@@H]CCO, C5H13O2P

Harmonic vibrations (cm^-1): 44, 92, 115, 133, 177, 197, 232, 259, 304, 326, 473, 502, 573, 626, 672, 692, 778, 882, 925, 967, 979, 1001, 1029, 1074, 1106, 1162, 1182, 1197, 1200, 1239, 1241, 1281, 1320, 1324, 1406, 1420, 1441, 1462, 1468, 1486, 1501, 1514, 1515, 1530, 2412, 2982, 3007, 3015, 3018, 3032, 3055, 3068, 3077, 3087, 3102, 3145, 3729
Zero-point energy: 477.1 kJ/mol
Entropy at 298.15 K (vibrations below 60 cm^-1 counted as 60): 415.6 J/(mol K)
Rotational constants (GHz): 2.055, 1.250, 0.885

21
COCC[P@@H]CCO C5H13O2P
C -0.0078 -1.4718 2.3228
O 0.1543 -0.8417 1.0687
C 1.4179 -0.2139 0.9547
C 1.5310 0.4507 -0.4013
P 0.4185 1.9295 -0.6429
C -0.7929 1.3262 -1.9010
C -1.4494 -0.0323 -1.6805
O -2.1382 -0.1207 -0.4532
H 0.0722 -0.7464 3.1367
H -0.9965 -1.9209 2.3346
H 0.7460 -2.2502 2.4656
H 1.5360 0.5222 1.7595
H 2.2029 -0.9693 1.0752
H 1.3447 -0.2909 -1.1794
H 2.5595 0.7905 -0.5254
H -0.3954 1.7184 0.4914
H -0.2803 1.3311 -2.8669
H -1.5647 2.0971 -1.9534
H -2.1871 -0.1989 -2.4658
H -0.7054 -0.8308 -1.7601
H -1.4655 -0.2782 0.2207

### COCC[P@@H]Cc1ccccc1, C10H15OP

Harmonic vibrations (cm^-1): 21, 37, 70, 87, 98, 129, 172, 224, 244, 296, 338, 345, 410, 427, 480, 559, 628, 658, 706, 713, 744, 767, 793, 829, 837, 856, 924, 949, 985, 993, 1002, 1003, 1019, 1050, 1092, 1096, 1161, 1170, 1175, 1183, 1199, 1214, 1221, 1230, 1255, 1262, 1317, 1332, 1362, 1419, 1464, 1474, 1483, 1488, 1500, 1512, 1529, 1532, 1631, 1652, 2402, 2965, 2992, 3002, 3046, 3047, 3053, 3096, 3110, 3141, 3167, 3169, 3186, 3195, 3208
Zero-point energy: 598.9 kJ/mol
Entropy at 298.15 K (vibrations below 60 cm^-1 counted as 60): 475.3 J/(mol K)
Rotational constants (GHz): 1.145, 0.481, 0.372

27
COCC[P@@H]Cc1ccccc1 C10H15OP
C 3.6005 -0.4869 -1.9463
O 2.9150 -0.4779 -0.7164
C 2.1486 0.6959 -0.5635
C 1.4608 0.6533 0.7829
P 0.4283 2.1612 1.0498
C -1.0862 1.7654 0.0400
C -1.6865 0.4132 0.2725
C -2.5348 0.1938 1.3597
C -3.0650 -1.0657 1.6071
C -2.7512 -2.1330 0.7709
C -1.9094 -1.9270 -0.3151
C -1.3839 -0.6625 -0.5621
H 4.3032 0.3494 -2.0135
H 2.9029 -0.4245 -2.7878
H 4.1497 -1.4217 -2.0063
H 2.7926 1.5812 -0.6379
H 1.4119 0.7606 -1.3764
H 2.2177 0.6388 1.5686
H 0.8695 -0.2585 0.8668
H -0.1079 1.7656 2.2959
H -0.8120 1.8939 -1.0083
H -1.8049 2.5527 0.2736
H -2.7813 1.0195 2.0157
H -3.7244 -1.2136 2.4509
H -3.1614 -3.1139 0.9632
H -1.6605 -2.7490 -0.9716
H -0.7311 -0.5102 -1.4124